Enthalpies of isomers, calculated (gas phase, 298.15 K, machine-learned potential, ±1 kJ/mol):

C7H6N2O3:

{"isomer": "C=C/C=C(\\C(=O)CC#N)[N+](=O)[O-]", "relative_enthalpy_kj_per_mol": 0}
{"isomer": "C=C/C=C(/C(=O)CC#N)[N+](=O)[O-]", "relative_enthalpy_kj_per_mol": 3}

C10H7BCl2F3NO4:

{"isomer": "O=[N+]([O-])[C@@H]1C[C@@H](C(F)(F)F)c2c(B(O)O)cc(Cl)c(Cl)c21", "relative_enthalpy_kj_per_mol": 0}
{"isomer": "O=[N+]([O-])[C@@H]1C[C@H](C(F)(F)F)c2c(B(O)O)cc(Cl)c(Cl)c21", "relative_enthalpy_kj_per_mol": 9}

C7H7F3O:

{"isomer": "CC#C[C@@H]1C[C@H]1OC(F)(F)F", "relative_enthalpy_kj_per_mol": 0}
{"isomer": "CC#C[C@@H]1C[C@@H]1OC(F)(F)F", "relative_enthalpy_kj_per_mol": 6}

C13H26N2O2:

{"isomer": "C[C@@H]1CC[C@@H](N(C)C)O[C@H]1C(C)(C)[C@H](N)C=O", "relative_enthalpy_kj_per_mol": 0}
{"isomer": "C[C@@H]1CC[C@@H](N(C)C)O[C@H]1C(C)(C)[C@@H](N)C=O", "relative_enthalpy_kj_per_mol": 1}
{"isomer": "C[C@@H]1CC[C@H](N(C)C)O[C@@H]1C(C)(C)[C@@H](N)C=O", "relative_enthalpy_kj_per_mol": 4}
{"isomer": "C[C@@H]1CC[C@@H](N(C)C)O[C@@H]1C(C)(C)[C@@H](N)C=O", "relative_enthalpy_kj_per_mol": 21}

C6H9F3N2O:

{"isomer": "CN(C)[C@@H]1NC(=O)[C@H]1C(F)(F)F", "relative_enthalpy_kj_per_mol": 0}
{"isomer": "CN(C)[C@@H]1NC(=O)[C@@H]1C(F)(F)F", "relative_enthalpy_kj_per_mol": 19}

C3H7NOS:

{"isomer": "NCC(=O)CS", "relative_enthalpy_kj_per_mol": 0}
{"isomer": "N[C@@H](S)CC=O", "relative_enthalpy_kj_per_mol": 6}
{"isomer": "CC(=N)[S@@](C)=O", "relative_enthalpy_kj_per_mol": 72}
{"isomer": "COC/N=C/S", "relative_enthalpy_kj_per_mol": 85}
{"isomer": "C[C@@]1(NO)CS1", "relative_enthalpy_kj_per_mol": 169}